## Isomers of C9H15F3OSi, computed (gas phase, 298.15 K, machine-learned potential, ±0.2 kcal/mol)

| isomer | relative enthalpy (kcal/mol) |
| --- | --- |
| C=C[C@H](O/C=C/C(F)(F)F)[Si](C)(C)C | 0.0 |
| C=C[C@H](O/C=C\C(F)(F)F)[Si](C)(C)C | 1.7 |